**Conformers (calculated, isolated molecules, atoms numbered as in the SMILES, hydrogens last, ±0.4 kJ/mol)**

**CCOc1nc(/C=C/[C@@]23CCCC[C@H]2CCCC3)n[nH]1**

| conformer | shape | ΔE (kJ/mol) |
| --- | --- | --- |
| 1 | C1-C2-O3-C4 -79°; C2-O3-C4-N5 -3°; N5-C6-C7-C8 -1°; C7-C8-C9-C10 26°; C8 on C9 axial; C18 on C9 equatorial; C15 on C14 equatorial; C8 on C9 axial; C10 on C9 equatorial; C13 on C14 equatorial | 0.00 |
| 2 | C1-C2-O3-C4 -80°; C2-O3-C4-N5 -2°; N5-C6-C7-C8 0°; C7-C8-C9-C10 28°; C8 on C9 axial; C18 on C9 equatorial; C15 on C14 equatorial; C8 on C9 axial; C10 on C9 equatorial; C13 on C14 equatorial | 0.02 |
| 3 | C1-C2-O3-C4 80°; C2-O3-C4-N5 4°; N5-C6-C7-C8 0°; C7-C8-C9-C10 -122°; C8 on C9 axial; C18 on C9 equatorial; C15 on C14 equatorial; C8 on C9 axial; C10 on C9 equatorial; C13 on C14 equatorial | 5.11 |
| 4 | C1-C2-O3-C4 179°; C2-O3-C4-N5 0°; N5-C6-C7-C8 -177°; C7-C8-C9-C10 64°; C8 on C9 axial; C18 on C9 equatorial; C15 on C14 equatorial; C8 on C9 axial; C10 on C9 equatorial; C13 on C14 equatorial | 6.15 |
| 5 | C1-C2-O3-C4 79°; C2-O3-C4-N5 3°; N5-C6-C7-C8 -178°; C7-C8-C9-C10 70°; C8 on C9 axial; C18 on C9 equatorial; C15 on C14 equatorial; C8 on C9 axial; C10 on C9 equatorial; C13 on C14 equatorial | 6.57 |

**CCCc1cccc(C(C)=O)c1**

| conformer | shape | ΔE (kJ/mol) |
| --- | --- | --- |
| 1 | C1-C2-C3-C4 -180°; C2-C3-C4-C5 -90°; C7-C8-C9-C10 0° | 0.00 |
| 2 | C1-C2-C3-C4 -64°; C2-C3-C4-C5 -75°; C7-C8-C9-C10 -1° | 0.20 |
| 3 | C1-C2-C3-C4 180°; C2-C3-C4-C5 -90°; C7-C8-C9-C10 180° | 0.63 |
| 4 | C1-C2-C3-C4 64°; C2-C3-C4-C5 -104°; C7-C8-C9-C10 179° | 0.77 |